Bond dissociation enthalpies, calculated (isolated molecules, 298.15 K, some bonds left out, ±0.02 eV)

CC(=O)Oc1nc(S)co1

bond	radicals formed	bond dissociation enthalpy (eV)
C-O	acetyl radical (C[C]=O) + [O]c1nc(S)co1	2.566
C-O	CC([O])=O + Sc1co[c]n1	4.587
C-S	CC(=O)Oc1n[c]co1 + sulfanyl radical ([SH])	4.060
C-H	[CH2]C(=O)Oc1nc(S)co1 + hydrogen atom ([H])	4.282
S-H	CC(=O)Oc1nc([S])co1 + hydrogen atom ([H])	3.420
C-H	CC(=O)Oc1nc(S)[c]o1 + hydrogen atom ([H])	5.315

CC(=O)Oc1ncco1

bond	radicals formed	bond dissociation enthalpy (eV)
C-C	methyl radical ([CH3]) + O=[C]Oc1ncco1	4.130
C-O	acetyl radical (C[C]=O) + [O]c1ncco1	2.707
C-O	CC([O])=O + [c]1ncco1	4.591
C-H	[CH2]C(=O)Oc1ncco1 + hydrogen atom ([H])	4.282
C-H	CC(=O)Oc1n[c]co1 + hydrogen atom ([H])	5.178
C-H	CC(=O)Oc1nc[c]o1 + hydrogen atom ([H])	5.276

CC(=O)c1coc(C#N)n1

bond	radicals formed	bond dissociation enthalpy (eV)
C-C	methyl radical ([CH3]) + N#Cc1nc([C]=O)co1	3.874
C-C	acetyl radical (C[C]=O) + N#Cc1n[c]co1	4.554
C-C	CC(=O)c1co[c]n1 + [C]#N	5.755
C-H	[CH2]C(=O)c1coc(C#N)n1 + hydrogen atom ([H])	4.147
C-H	CC(=O)c1[c]oc(C#N)n1 + hydrogen atom ([H])	5.340

CC(=O)c1coc(C(C)(C)C)n1

bond	radicals formed	bond dissociation enthalpy (eV)
C-C	methyl radical ([CH3]) + CC(C)(C)c1nc([C]=O)co1	3.803
C-C	acetyl radical (C[C]=O) + CC(C)(C)c1n[c]co1	4.570
C-C	CC(=O)c1co[c]n1 + tert-butyl radical (C[C](C)C)	4.810
C-C	C[C](C)c1nc(C(C)=O)co1 + methyl radical ([CH3])	3.258
C-H	[CH2]C(=O)c1coc(C(C)(C)C)n1 + hydrogen atom ([H])	4.150
C-H	CC(=O)c1[c]oc(C(C)(C)C)n1 + hydrogen atom ([H])	5.284
C-H	[CH2]C(C)(C)c1nc(C(C)=O)co1 + hydrogen atom ([H])	4.463

CC(=O)c1coc(C(C)C)n1

bond	radicals formed	bond dissociation enthalpy (eV)
C-C	methyl radical ([CH3]) + CC(C)c1nc([C]=O)co1	3.817
C-C	acetyl radical (C[C]=O) + CC(C)c1n[c]co1	4.569
C-C	CC(=O)c1co[c]n1 + isopropyl radical (C[CH]C)	4.857
C-C	C[CH]c1nc(C(C)=O)co1 + methyl radical ([CH3])	3.330
C-H	[CH2]C(=O)c1coc(C(C)C)n1 + hydrogen atom ([H])	4.149
C-H	CC(=O)c1[c]oc(C(C)C)n1 + hydrogen atom ([H])	5.288
C-H	C[C](C)c1nc(C(C)=O)co1 + hydrogen atom ([H])	3.675
C-H	[CH2]C(C)c1nc(C(C)=O)co1 + hydrogen atom ([H])	4.451

CC(=O)c1coc(C2CC2)n1

bond	radicals formed	bond dissociation enthalpy (eV)
C-C	methyl radical ([CH3]) + O=[C]c1coc(C2CC2)n1	3.798
C-C	acetyl radical (C[C]=O) + [c]1coc(C2CC2)n1	4.562
C-C	CC(=O)c1co[c]n1 + [CH]1CC1	5.357
C-H	[CH2]C(=O)c1coc(C2CC2)n1 + hydrogen atom ([H])	4.151
C-H	CC(=O)c1[c]oc(C2CC2)n1 + hydrogen atom ([H])	5.303
C-H	CC(=O)c1coc([C]2CC2)n1 + hydrogen atom ([H])	4.372
C-H	CC(=O)c1coc(C2[CH]C2)n1 + hydrogen atom ([H])	4.735

CC(=O)c1coc(C=O)n1

bond	radicals formed	bond dissociation enthalpy (eV)
C-C	methyl radical ([CH3]) + O=[C]c1coc(C=O)n1	3.846
C-C	acetyl radical (C[C]=O) + O=Cc1n[c]co1	4.541
C-C	CC(=O)c1co[c]n1 + formyl radical ([CH]=O)	4.429
C-H	[CH2]C(=O)c1coc(C=O)n1 + hydrogen atom ([H])	4.149
C-H	CC(=O)c1[c]oc(C=O)n1 + hydrogen atom ([H])	5.310
C-H	CC(=O)c1coc([C]=O)n1 + hydrogen atom ([H])	4.044

CC(=O)c1coc(Cc2ccccc2)n1

bond	radicals formed	bond dissociation enthalpy (eV)
C-C	methyl radical ([CH3]) + O=[C]c1coc(Cc2ccccc2)n1	3.804
C-C	acetyl radical (C[C]=O) + [c]1coc(Cc2ccccc2)n1	4.569
C-C	CC(=O)c1co[c]n1 + benzyl radical ([CH2]c1ccccc1)	4.371
C-C	[CH2]c1nc(C(C)=O)co1 + phenyl radical ([c]1ccccc1)	3.945
C-H	[CH2]C(=O)c1coc(Cc2ccccc2)n1 + hydrogen atom ([H])	4.152
C-H	CC(=O)c1[c]oc(Cc2ccccc2)n1 + hydrogen atom ([H])	5.294
C-H	CC(=O)c1coc([CH]c2ccccc2)n1 + hydrogen atom ([H])	3.475
C-H	CC(=O)c1coc(Cc2[c]cccc2)n1 + hydrogen atom ([H])	4.895
C-H	CC(=O)c1coc(Cc2c[c]ccc2)n1 + hydrogen atom ([H])	4.889
C-H	CC(=O)c1coc(Cc2cc[c]cc2)n1 + hydrogen atom ([H])	4.901